## Conformers, computed (isolated molecules, atoms numbered as in the SMILES, hydrogens last, ±0.4 kJ/mol)

### COc1cccc(/C=N\O)c1

conformer: shape | energy above the lowest (kJ/mol)
- 1: C1-O2-C3-C4 -180°; C6-C7-C8-N9 180°; C8-N9-O10-H19 -180° | 0.00
- 2: C1-O2-C3-C4 179°; C6-C7-C8-N9 -1°; C8-N9-O10-H19 180° | 2.75
- 3: C1-O2-C3-C4 0°; C6-C7-C8-N9 -180°; C8-N9-O10-H19 180° | 2.76
- 4: C1-O2-C3-C4 1°; C6-C7-C8-N9 0°; C8-N9-O10-H19 -180° | 2.83

### COc1cccc(C[C@H](O)CN)c1CNc1n[nH]nc1Cl

- 1: C1-O2-C3-C4 3°; C6-C7-C8-C9 -101°; C7-C8-C9-O10 -154°; C8-C9-O10-H31 59°; C8-C9-C11-N12 -177°; hydrogen bond O10-H···N17 2.13 Å | 0.00
- 2: C1-O2-C3-C4 3°; C6-C7-C8-C9 15°; C7-C8-C9-O10 -71°; C8-C9-O10-H31 -83°; C8-C9-C11-N12 69°; hydrogen bond O10-H···N12 2.19 Å | 1.07
- 3: C1-O2-C3-C4 -2°; C6-C7-C8-C9 103°; C7-C8-C9-O10 -46°; C8-C9-O10-H31 81°; C8-C9-C11-N12 -59°; hydrogen bond O10-H···N17 2.11 Å | 2.03
- 4: C1-O2-C3-C4 6°; C6-C7-C8-C9 -61°; C7-C8-C9-O10 71°; C8-C9-O10-H31 -159°; C8-C9-C11-N12 172°; hydrogen bond O10-H···N12 2.10 Å | 7.59
- 5: C1-O2-C3-C4 6°; C6-C7-C8-C9 -85°; C7-C8-C9-O10 -160°; C8-C9-O10-H31 -85°; C8-C9-C11-N12 69°; hydrogen bond O10-H···N12 2.19 Å | 8.10

### COc1cccc(C[C@H]2CCCN2)c1

- 1: C1-O2-C3-C4 -1°; C6-C7-C8-C9 95°; C7-C8-C9-C10 -178° | 0.00
- 2: C1-O2-C3-C4 -180°; C6-C7-C8-C9 107°; C7-C8-C9-C10 -57° | 3.16
- 3: C1-O2-C3-C4 0°; C6-C7-C8-C9 -86°; C7-C8-C9-C10 -63° | 3.52
- 4: C1-O2-C3-C4 -179°; C6-C7-C8-C9 -102°; C7-C8-C9-C10 64° | 3.66
- 5: C1-O2-C3-C4 180°; C6-C7-C8-C9 -87°; C7-C8-C9-C10 -62° | 3.75

### COc1cccc(CCN2CCC[C@H]3CCCCC[C@H]32)c1

- 1: C1-O2-C3-C4 179°; C6-C7-C8-C9 -91°; C7-C8-C9-N10 179°; C8-C9-N10-C11 68°; C9 on N10 equatorial; C15 on C14 axial; C19 on C20 equatorial | 0.00
- 2: C1-O2-C3-C4 -180°; C6-C7-C8-C9 -101°; C7-C8-C9-N10 -180°; C8-C9-N10-C11 -80°; C9 on N10 equatorial; C15 on C14 axial; C19 on C20 equatorial | 2.21
- 3: C1-O2-C3-C4 0°; C6-C7-C8-C9 -61°; C7-C8-C9-N10 -69°; C8-C9-N10-C11 75°; C9 on N10 equatorial; C15 on C14 axial; C19 on C20 equatorial | 4.74
- 4: C1-O2-C3-C4 0°; C6-C7-C8-C9 -88°; C7-C8-C9-N10 66°; C8-C9-N10-C11 86°; C9 on N10 equatorial; C15 on C14 equatorial; C19 on C20 axial | 5.72
- 5: C1-O2-C3-C4 0°; C6-C7-C8-C9 -83°; C7-C8-C9-N10 -59°; C8-C9-N10-C11 98°; C9 on N10 equatorial; C15 on C14 equatorial; C19 on C20 axial | 6.09

### COc1cccc(CCN2CCC[C@H]3CCCCC[C@@H]32)c1

- 1: C1-O2-C3-C4 179°; C6-C7-C8-C9 -93°; C7-C8-C9-N10 -180°; C8-C9-N10-C11 -70°; C9 on N10 equatorial; C15 on C14 equatorial; C19 on C20 equatorial | 0.00
- 2: C1-O2-C3-C4 180°; C6-C7-C8-C9 -89°; C7-C8-C9-N10 -177°; C8-C9-N10-C11 -76°; C9 on N10 axial; C15 on C14 equatorial; C19 on C20 equatorial | 2.92
- 3: C1-O2-C3-C4 180°; C6-C7-C8-C9 87°; C7-C8-C9-N10 -178°; C8-C9-N10-C11 -80°; C9 on N10 axial; C15 on C14 equatorial; C19 on C20 equatorial | 3.03
- 4: C1-O2-C3-C4 -179°; C6-C7-C8-C9 95°; C7-C8-C9-N10 164°; C8-C9-N10-C11 57°; C9 on N10 equatorial; C15 on C14 equatorial; C19 on C20 equatorial | 5.56
- 5: C1-O2-C3-C4 -179°; C6-C7-C8-C9 -86°; C7-C8-C9-N10 -180°; C8-C9-N10-C11 125°; C9 on N10 equatorial; C15 on C14 equatorial; C19 on C20 equatorial | 6.03

### COc1cccc(CCO)c1S(=O)(=O)c1cc2c(s1)CCC2

- 1: C1-O2-C3-C4 3°; C6-C7-C8-C9 -86°; C7-C8-C9-O10 -61°; C8-C9-O10-H33 -43°; C7-C11-S12-O13 -9°; hydrogen bond O10-H···O13 1.93 Å | 0.00
- 2: C1-O2-C3-C4 -72°; C6-C7-C8-C9 -89°; C7-C8-C9-O10 -61°; C8-C9-O10-H33 -45°; C7-C11-S12-O13 -8°; hydrogen bond O10-H···O13 1.95 Å | 4.35
- 3: C1-O2-C3-C4 3°; C6-C7-C8-C9 -84°; C7-C8-C9-O10 -59°; C8-C9-O10-H33 -46°; C7-C11-S12-O13 -11°; hydrogen bond O10-H···O13 1.96 Å | 4.99
- 4: C1-O2-C3-C4 0°; C6-C7-C8-C9 -105°; C7-C8-C9-O10 -152°; C8-C9-O10-H33 69°; C7-C11-S12-O13 -126°; hydrogen bond O10-H···O14 2.30 Å | 9.61
- 5: C1-O2-C3-C4 0°; C6-C7-C8-C9 -105°; C7-C8-C9-O10 -152°; C8-C9-O10-H33 69°; C7-C11-S12-O13 -124°; hydrogen bond O10-H···O14 2.30 Å | 11.35